**Bond dissociation enthalpies, computed (isolated molecules, 298.15 K, some bonds left out, from a machine-learned potential, ±2 kJ/mol)**

C=NCCCO:

bond: radicals formed | bond dissociation enthalpy (kJ/mol)
O-H: C=NCCC[O] + hydrogen atom, [H] | 446.1
C-H: C=NC[CH]CO + hydrogen atom, [H] | 423.3
C-H: [CH]=NCCCO + hydrogen atom, [H] | 411.7
C-O: [CH2]CCN=C + hydroxyl radical, [OH] | 403.5
C-H: C=NCC[CH]O + hydrogen atom, [H] | 390.3
C-C: [CH2]CN=C + [CH2]O | 374.1
C-H: C=N[CH]CCO + hydrogen atom, [H] | 355.5
C-C: [CH2]N=C + [CH2]CO | 335.1
C-N: C=[N] + [CH2]CCO | 318.5

Nc1ncccc1Cl:

C-H: Nc1nc[c]cc1Cl + hydrogen atom, [H] | 479.2
C-H: Nc1ncc[c]c1Cl + hydrogen atom, [H] | 476.1
C-H: Nc1n[c]ccc1Cl + hydrogen atom, [H] | 452.5
C-N: amino radical, [NH2] + Clc1[c]nccc1 | 450.0
N-H: [NH]c1ncccc1Cl + hydrogen atom, [H] | 408.0
C-Cl: Nc1[c]cccn1 + chlorine atom, [Cl] | 408.0

ON=Cc1cnsn1:

C-H: ON=Cc1[c]nsn1 + hydrogen atom, [H] | 476.9
C-C: [CH]=NO + [c]1cnsn1 | 472.7
C-H: ON=[C]c1cnsn1 + hydrogen atom, [H] | 449.5
O-H: [O]N=Cc1cnsn1 + hydrogen atom, [H] | 351.2
N-O: hydroxyl radical, [OH] + [N]=Cc1cnsn1 | 267.3

O=C(O)CCC(=O)NO:

O-H: [O]C(=O)CCC(=O)NO + hydrogen atom, [H] | 467.2
C-O: O=[C]CCC(=O)NO + hydroxyl radical, [OH] | 464.2
C-H: O=C(O)C[CH]C(=O)NO + hydrogen atom, [H] | 403.0
C-C: O=[C]O + [CH2]CC(=O)NO | 398.7
C-H: O=C(O)[CH]CC(=O)NO + hydrogen atom, [H] | 397.1
N-H: O=C(O)CCC(=O)[N]O + hydrogen atom, [H] | 361.3
C-C: [CH2]C(=O)O + [CH2]C(=O)NO | 352.9
C-N: O=[C]CCC(=O)O + [NH]O | 336.0
O-H: [O]NC(=O)CCC(=O)O + hydrogen atom, [H] | 331.5
N-O: [NH]C(=O)CCC(=O)O + hydroxyl radical, [OH] | 300.7

CC(=O)CCP(C)(C)=O:

C-H: [CH2]P(C)(=O)CCC(C)=O + hydrogen atom, [H] | 430.6
C-H: CC(=O)C[CH]P(C)(C)=O + hydrogen atom, [H] | 415.5
C-H: [CH2]C(=O)CCP(C)(C)=O + hydrogen atom, [H] | 406.1
C-H: CC(=O)[CH]CP(C)(C)=O + hydrogen atom, [H] | 380.1
C-P: [CH2]CC(C)=O + C[P](C)=O | 362.4
C-P: CC(=O)CC[P](C)=O + methyl radical, [CH3] | 361.3
C-C: methyl radical, [CH3] + CP(C)(=O)CC[C]=O | 360.9
C-C: [CH2]C(C)=O + [CH2]P(C)(C)=O | 359.5
C-C: acetyl radical, C[C]=O + [CH2]CP(C)(C)=O | 353.8

C=Cc1cscc1O:

C-C: vinyl radical, [CH]=C + Oc1[c]csc1 | 499.7
C-H: C=Cc1cs[c]c1O + hydrogen atom, [H] | 496.3
C-H: C=Cc1[c]scc1O + hydrogen atom, [H] | 493.4
C-O: C=Cc1[c]csc1 + hydroxyl radical, [OH] | 461.7
C-H: [CH]=Cc1cscc1O + hydrogen atom, [H] | 454.0
C-H: C=[C]c1cscc1O + hydrogen atom, [H] | 428.0
O-H: C=Cc1cscc1[O] + hydrogen atom, [H] | 339.2

CON(C(=O)O)C1CO1:

O-H: CON(C([O])=O)C1CO1 + hydrogen atom, [H] | 459.0
C-O: CON([C]=O)C1CO1 + hydroxyl radical, [OH] | 445.6
C-H: CON([C]1CO1)C(=O)O + hydrogen atom, [H] | 436.3
C-H: CON(C(=O)O)C1[CH]O1 + hydrogen atom, [H] | 433.0
C-H: [CH2]ON(C(=O)O)C1CO1 + hydrogen atom, [H] | 418.5
C-N: CO[N]C(=O)O + [CH]1CO1 | 336.9
C-N: CO[N]C1CO1 + O=[C]O | 317.5
N-O: methoxy radical, C[O] + O=C(O)[N]C1CO1 | 237.3
C-O: methyl radical, [CH3] + [O]N(C(=O)O)C1CO1 | 231.7

O=C(O)Cc1cnco1:

C-H: O=C(O)Cc1[c]nco1 + hydrogen atom, [H] | 501.3
C-H: O=C(O)Cc1cn[c]o1 + hydrogen atom, [H] | 497.1
O-H: [O]C(=O)Cc1cnco1 + hydrogen atom, [H] | 460.6
C-O: O=[C]Cc1cnco1 + hydroxyl radical, [OH] | 459.8
C-C: [CH2]C(=O)O + [c]1cnco1 | 451.8
C-H: O=C(O)[CH]c1cnco1 + hydrogen atom, [H] | 338.1
C-C: O=[C]O + [CH2]c1cnco1 | 320.9